Tautomeric equilibria, computed (isolated molecules, 298.15 K, ±1.7 to 4 kJ/mol)

tautomer A	tautomer B	ΔH (A to B) (kJ/mol)	ΔG (A to B) (kJ/mol)
C=CC(OC(O)=CC(=O)OC)C(N)=O	C=CC(OC(=O)CC(=O)OC)C(N)=O	-50	-51
C=CC(OC(=O)CC(=O)OC)C(=N)O	C=CC(OC(=O)CC(=O)OC)C(N)=O	-69	-66
C=CC(OC(=O)C=C(O)OC)C(N)=O	C=CC(OC(=O)CC(=O)OC)C(N)=O	-49	-50
C=CC(OC(O)=CC(=O)OC)=C(N)O	C=CC(OC(=O)CC(=O)OC)C(N)=O	-130	-133
COC(O)=C1CCCC(SC)C1	COC(=O)C1CCCC(SC)C1	-114	-112
C=CCN=C(O)NCCN	C=CCNC(=O)NCCN	-69	-69
C=CCNC(O)=NCCN	C=CCNC(=O)NCCN	-56	-56
CC(O)=CC(Br)CCCC(=O)O	CC(=O)CC(Br)CCCC(=O)O	-35	-37
C=C(O)CC(Br)CCCC(=O)O	CC(=O)CC(Br)CCCC(=O)O	-49	-53
CC(=O)CC(Br)CCC=C(O)O	CC(=O)CC(Br)CCCC(=O)O	-97	-104
C=C(O)CC(Br)CCC=C(O)O	CC(=O)CC(Br)CCCC(=O)O	-152	-155
CN(C)CNC=C(N)O	CN(C)CNCC(N)=O	-81	-84
CN(C)CNCC(=N)O	CN(C)CNCC(N)=O	-51	-52
CCOC1CCC(N=C(O)c2ccccc2)c2ccccc2S1	CCOC1CCC(NC(=O)c2ccccc2)c2ccccc2S1	-62	-62